**Conformers (computed, gas phase, atoms numbered as in the SMILES, hydrogens last, machine-learned potential, ±0.1 kcal/mol)**

CSC[C@@H](C(=O)O)c1ccc([N+](=O)[O-])cc1:

conformer  shape                                                                                       relative energy (kcal/mol)
1          C1-S2-C3-C4 74°; S2-C3-C4-C5 64°; C3-C4-C5-O6 44°; C4-C5-O7-H23 -178°; C3-C4-C8-C9 111°     0.00
2          C1-S2-C3-C4 91°; S2-C3-C4-C5 175°; C3-C4-C5-O6 32°; C4-C5-O7-H23 -177°; C3-C4-C8-C9 -71°    0.05
3          C1-S2-C3-C4 -79°; S2-C3-C4-C5 75°; C3-C4-C5-O6 40°; C4-C5-O7-H23 -176°; C3-C4-C8-C9 113°    0.64
4          C1-S2-C3-C4 -166°; S2-C3-C4-C5 70°; C3-C4-C5-O6 43°; C4-C5-O7-H23 -178°; C3-C4-C8-C9 -65°   0.80
5          C1-S2-C3-C4 -178°; S2-C3-C4-C5 176°; C3-C4-C5-O6 27°; C4-C5-O7-H23 -177°; C3-C4-C8-C9 115°  0.83

C=CO[C@@H](/C=C/C(F)(F)F)C(F)F:

conformer  shape                                                                                       relative energy (kcal/mol)
1          C1-C2-O3-C4 -8°; C2-O3-C4-C5 85°; O3-C4-C5-C6 3°; C5-C6-C7-F8 0°; O3-C4-C11-F12 -175°       0.00
2          C1-C2-O3-C4 2°; C2-O3-C4-C5 156°; O3-C4-C5-C6 -5°; C5-C6-C7-F8 121°; O3-C4-C11-F12 170°     1.01
3          C1-C2-O3-C4 -1°; C2-O3-C4-C5 75°; O3-C4-C5-C6 -145°; C5-C6-C7-F8 121°; O3-C4-C11-F12 170°   1.01
4          C1-C2-O3-C4 172°; C2-O3-C4-C5 150°; O3-C4-C5-C6 -1°; C5-C6-C7-F8 123°; O3-C4-C11-F12 -178°  1.08
5          C1-C2-O3-C4 -168°; C2-O3-C4-C5 83°; O3-C4-C5-C6 2°; C5-C6-C7-F8 121°; O3-C4-C11-F12 67°     1.08

CN(C)COC(=O)C(O)O:

conformer  shape                                                                                                                     relative energy (kcal/mol)
1          C1-N2-C4-O5 65°; N2-C4-O5-C6 176°; C4-O5-C6-O7 2°; O5-C6-C8-O9 77°; C6-C8-O9-H20 74°; hydrogen bond O10-H···O7 2.06 Å     0.00
2          C1-N2-C4-O5 66°; N2-C4-O5-C6 -175°; C4-O5-C6-O7 1°; O5-C6-C8-O9 80°; C6-C8-O9-H20 174°                                    1.37
3          C1-N2-C4-O5 66°; N2-C4-O5-C6 -178°; C4-O5-C6-O7 -2°; O5-C6-C8-O9 -71°; C6-C8-O9-H20 69°; hydrogen bond O10-H···O7 2.14 Å  1.62
4          C1-N2-C4-O5 71°; N2-C4-O5-C6 80°; C4-O5-C6-O7 10°; O5-C6-C8-O9 -160°; C6-C8-O9-H20 -18°; hydrogen bond O9-H···O7 2.08 Å   2.42

O=CN(CBr)Cc1ccccc1:

conformer  shape                                                                   relative energy (kcal/mol)
1          O1-C2-N3-C4 5°; C2-N3-C4-Br5 97°; C2-N3-C6-C7 132°; N3-C6-C7-C8 115°    0.00
2          O1-C2-N3-C4 174°; C2-N3-C4-Br5 -88°; C2-N3-C6-C7 95°; N3-C6-C7-C8 -69°  1.37
3          O1-C2-N3-C4 -173°; C2-N3-C4-Br5 84°; C2-N3-C6-C7 -99°; N3-C6-C7-C8 68°  1.41
4          O1-C2-N3-C4 -2°; C2-N3-C4-Br5 -88°; C2-N3-C6-C7 105°; N3-C6-C7-C8 -66°  2.38

CO[C@@H]1CCC[C@@H]2CNC[C@@]21C(C)(C)C:

conformer  shape                                                                                                                                       relative energy (kcal/mol)
1          C1-O2-C3-C4 -83°; C10-C11-C12-C13 168°                                                                                                      0.00
2          C1-O2-C3-C4 -81°; C10-C11-C12-C13 -48°; O2 on C3 axial; C8 on C7 axial; C10 on C11 axial; C12 on C11 axial; hydrogen bond N9-H···O2 2.15 Å  1.30
3          C1-O2-C3-C4 -87°; C10-C11-C12-C13 -55°                                                                                                      1.39
4          C1-O2-C3-C4 -81°; C10-C11-C12-C13 -56°                                                                                                      2.08
5          C1-O2-C3-C4 -88°; C10-C11-C12-C13 69°; O2 on C3 axial; C8 on C7 axial; C10 on C11 equatorial; C12 on C11 axial                              3.05

CO[C@@H]1CCC[C@H]2CNC[C@]21C(C)(C)C:

conformer  shape                                                                                                                 relative energy (kcal/mol)
1          C1-O2-C3-C4 -75°; C10-C11-C12-C13 -165°                                                                               0.00
2          C1-O2-C3-C4 -81°; C10-C11-C12-C13 41°; O2 on C3 equatorial; C8 on C7 axial; C10 on C11 equatorial; C12 on C11 axial   0.19
3          C1-O2-C3-C4 -73°; C10-C11-C12-C13 -32°; O2 on C3 axial; C8 on C7 equatorial; C10 on C11 axial; C12 on C11 equatorial  1.93